## Computed conformers of CC(=O)C[C@H]1COC(=O)[C@H]1C(F)F (gas phase, atoms numbered as in the SMILES, hydrogens last, from a machine-learned potential, ±0.4 kJ/mol)

conformer	shape	energy above the lowest (kJ/mol)
1	C1-C2-C4-C5 165°; C2-C4-C5-C6 174°; C8-C10-C11-F12 -176°	0.0
2	C1-C2-C4-C5 180°; C2-C4-C5-C6 66°; C8-C10-C11-F12 -174°	2.5
3	C1-C2-C4-C5 -179°; C2-C4-C5-C6 69°; C8-C10-C11-F12 178°	3.1
4	C1-C2-C4-C5 180°; C2-C4-C5-C6 71°; C8-C10-C11-F12 -78°	7.3
5	C1-C2-C4-C5 158°; C2-C4-C5-C6 164°; C8-C10-C11-F12 -170°	10.8